## Isomers (calculated, isolated molecules, 298.15 K)

### C6H6FNO3 (±0.5 kcal/mol)

isomer                                enthalpy above the lowest of these (kcal/mol)
O=C(O)N(CF)c1ccco1                    0.0
CC(=O)Oc1cc(CF)on1                    33.1
O=[N+]([O-])C[C@@H](F)c1ccco1         76.6
O=C(O)Cc1cc(CF)on1                    21.1
O=C(O)[C@@H](F)Nc1ccco1               5.8
O=C1NC(=O)[C@@H](F)[C@@H]1[C@@H]1CO1  10.5

### C16H19NS (±0.3 kcal/mol)

isomer                                 enthalpy above the lowest of these (kcal/mol)
C(=C/[C@@H]1CCCCCS1)/c1c[nH]c2ccccc12  1.2
C(=C\[C@@H]1CCCCCS1)/c1c[nH]c2ccccc12  0.0

### C4H5F3O2S (±0.5 kcal/mol)

isomer                    enthalpy above the lowest of these (kcal/mol)
OCCC(=S)OC(F)(F)F         30.6
COC(=S)COC(F)(F)F         31.7
O=C(O)[C@@H](S)CC(F)(F)F  0.0
FC(F)(F)O[C@@H]1COCS1     30.2
COCC(=S)OC(F)(F)F         43.2

### C8H14S (±0.19 kcal/mol)

isomer                   enthalpy above the lowest of these (kcal/mol)
C1CC[C@@H]2CC[C@@H]2SC1  0.0
C1CC[C@@H]2CC[C@H]2SC1   1.8

### C14H25N5O2S (±0.9 kcal/mol)

isomer                                                    enthalpy above the lowest of these (kcal/mol)
CC(=O)N[C@@]1(CN)C[C@@H]2CN(C(N)=O)CN[C@]23CCS[C@@H]3C1   0.0
C[C@@H](CS(=O)(=O)N[C@@H]1CCCNNC1)[C@H]1CCc2[nH]cnc21     67.3
NN[C@@H]1C[C@@H]2CSC[C@H](CO)[C@H]2C[C@@H]1NCOc1cnc[nH]1  67.6

### C12H19N4P (±0.3 kcal/mol)

isomer                                  enthalpy above the lowest of these (kcal/mol)
CP(C)c1ncc(/C=C\[C@@H]2CCC[C@@H]2N)nn1  1.7
CP(C)c1ncc(/C=C\[C@@H]2CCC[C@H]2N)nn1   0.9
CP(C)c1ncc(/C=C/[C@@H]2CCC[C@H]2N)nn1   0.0
CP(C)c1ncc(/C=C/[C@@H]2CCC[C@@H]2N)nn1  0.4

### C6H9FN2O2 (±0.5 kcal/mol)

isomer                           enthalpy above the lowest of these (kcal/mol)
C=C[C@@H](CF)N/C=C\[N+](=O)[O-]  97.1
N#C[C@@](N)(CF)CCC(=O)O          3.3
C=C[C@@H](N/C=C\CF)[N+](=O)[O-]  100.7
CC(=O)N/C=N\C(=O)CCF             0.0
CN(C)[C@@H]1C(=O)NC(=O)[C@H]1F   6.9

### C10H13ClO (±0.5 kcal/mol)

isomer                    enthalpy above the lowest of these (kcal/mol)
CC(C)COc1cccc(Cl)c1       8.3
COC[C@@H](CCl)c1ccccc1    15.1
CC(C)c1cccc(OCCl)c1       8.8
OCC[C@@H](CCl)c1ccccc1    5.7
C=C/C=C(/C(=O)CCl)C1CCC1  49.4
CC(C)(CCl)c1ccccc1O       0.0